Electron affinities of radicals, calculated (isolated molecules, 298.15 K, from a machine-learned potential, ±3 kJ/mol):

radical	anion	electron affinity (kJ/mol)
[CH2]C(=O)Nc1cccc(C(=O)Oc2cccc(Br)c2)c1	[CH2-]C(=O)Nc1cccc(C(=O)Oc2cccc(Br)c2)c1	211.2
CC(=O)[N]c1cccc(C(=O)Oc2cccc(Br)c2)c1	CC(=O)[N-]c1cccc(C(=O)Oc2cccc(Br)c2)c1	295.2